Calculated bond strengths of CSc1cscc1O (isolated molecules, 298.15 K, ±0.02 eV)

| bond | radicals formed | bond dissociation enthalpy (eV) |
| --- | --- | --- |
| C-H | CSc1cs[c]c1O + hydrogen atom, [H] | 5.172 |
| C-H | CSc1[c]scc1O + hydrogen atom, [H] | 5.131 |
| C-O | CSc1[c]csc1 + hydroxyl radical, [OH] | 4.976 |
| C-H | [CH2]Sc1cscc1O + hydrogen atom, [H] | 4.126 |
| C-S | C[S] + Oc1[c]csc1 | 4.002 |
| O-H | CSc1cscc1[O] + hydrogen atom, [H] | 3.625 |
| C-S | methyl radical, [CH3] + Oc1cscc1[S] | 2.726 |